Reaction enthalpies from bond strengths (computed, gas phase, 298.15 K, bond dissociation enthalpies in kcal/mol, from a machine-learned potential, ±0.6 kcal/mol)

O=C(C[N+](=O)[O-])OCCc1ccccc1 + C (methane) -> CC(=O)OCCc1ccccc1 + C[N+](=O)[O-] (nitromethane); broken C-C in O=C(C[N+](=O)[O-])OCCc1ccccc1 88.8, C-H in C (methane) 104.7; formed C-C in CC(=O)OCCc1ccccc1 94.3, C-H in C[N+](=O)[O-] (nitromethane) 101.0; ΔH 193.5 - 195.3 = -1.8 kcal/mol

O=C(C[N+](=O)[O-])OC[N+](=O)[O-] + S (hydrogen sulfide) -> O=C(S)C[N+](=O)[O-] + O=[N+]([O-])CO; broken C-O in O=C(C[N+](=O)[O-])OC[N+](=O)[O-] 97.4, S-H in S (hydrogen sulfide) 90.9; formed C-S in O=C(S)C[N+](=O)[O-] 73.5, O-H in O=[N+]([O-])CO 108.4; ΔH 188.3 - 181.9 = 6.4 kcal/mol

O=C(Cc1ccc([N+](=O)[O-])cc1)OCC1CO1 + C (methane) -> CC1CO1 (methyloxirane) + COC(=O)Cc1ccc([N+](=O)[O-])cc1; broken C-C in O=C(Cc1ccc([N+](=O)[O-])cc1)OCC1CO1 96.1, C-H in C (methane) 104.7; formed C-C in CC1CO1 (methyloxirane) 96.7, C-H in COC(=O)Cc1ccc([N+](=O)[O-])cc1 99.8; ΔH 200.8 - 196.5 = 4.3 kcal/mol

O=C(Cc1ccccc1)OCBr + Br (hydrogen bromide) -> Brc1ccccc1 (bromobenzene) + CC(=O)OCBr; broken C-C in O=C(Cc1ccccc1)OCBr 98.2, Br-H in Br (hydrogen bromide) 87.2; formed C-Br in Brc1ccccc1 (bromobenzene) 82.1, C-H in CC(=O)OCBr 96.6; ΔH 185.4 - 178.7 = 6.7 kcal/mol